# Computed electron affinities of radicals (gas phase, 298.15 K, ±1.9 kJ/mol)

| radical | anion | electron affinity (kJ/mol) |
| --- | --- | --- |
| CCC1CCCC[N]1 | CCC1CCCC[N-]1 | 86.0 |
| C=CCOC([S])C=C | C=CCOC([S-])C=C | 238.2 |